# Isomers, computed (gas phase, 298.15 K)

## C9H10FNO (±0.5 kcal/mol)

| isomer | ΔH relative to the lowest isomer listed (kcal/mol) |
| --- | --- |
| O=C(Cc1ccccc1)NCF | 0.0 |
| Cc1cccc(NC(=O)CF)c1 | 0.8 |
| CN(C=O)Cc1ccc(F)cc1 | 10.6 |
| CNc1ccc(F)cc1C(C)=O | 10.9 |
| CNCC(=O)c1cccc(F)c1 | 21.5 |
| FC[C@@H]1C[N@@]1Oc1ccccc1 | 78.4 |

## C18H24BrNO (±0.3 kcal/mol)

| isomer | ΔH relative to the lowest isomer listed (kcal/mol) |
| --- | --- |
| O/C(=C\c1ccccc1)[C@@]12CCCC[C@@H]1N[C@@H](Br)CCC2 | 0.0 |
| O/C(=C/c1ccccc1)[C@@]12CCCC[C@@H]1N[C@@H](Br)CCC2 | 5.1 |
| O/C(=C/c1ccccc1)[C@@]12CCCC[C@H]1N[C@@H](Br)CCC2 | 6.7 |
| O/C(=C/c1ccccc1)[C@@]12CCCC[C@@H]1N[C@H](Br)CCC2 | 10.6 |

## C11H11N7O (±0.8 kcal/mol)

| isomer | ΔH relative to the lowest isomer listed (kcal/mol) |
| --- | --- |
| O=C(CNNc1ccn[nH]1)c1nc2ccncc2[nH]1 | 0.0 |
| CN(c1ccc(C=O)c(NN)c1)c1nc(C#N)n[nH]1 | 2.8 |
| O=Cc1n[nH]c(CCCc2[nH]cc3cnnnc23)n1 | 16.2 |
| CC(=O)N(NC#Cn1cc(C)nn1)c1ccncn1 | 58.3 |

## C10H17F2N5O4 (±0.3 kcal/mol)

| isomer | ΔH relative to the lowest isomer listed (kcal/mol) |
| --- | --- |
| CN(CNCF)[C@@]1(F)CCN(C#CO)[C@@H](/C(=N/O)NO)O1 | 0.0 |
| CN(CNCF)[C@@]1(F)CCN(C#CO)[C@H](/C(=N\O)NO)O1 | 2.9 |
| CN(CNCF)[C@@]1(F)CCN(C#CO)[C@H](/C(=N/O)NO)O1 | 4.3 |
| CN(CNCF)[C@@]1(F)CCN(C#CO)[C@@H](/C(=N\O)NO)O1 | 4.9 |

## C10H16F3NO2SSi (±0.3 kcal/mol)

| isomer | ΔH relative to the lowest isomer listed (kcal/mol) |
| --- | --- |
| C[Si](C)(C)[C@@H]1[C@@H](S)COC[C@]1(C#N)OC(F)(F)F | 0.0 |
| C[Si](C)(C)[C@@H]1[C@@H](S)COC[C@@]1(C#N)OC(F)(F)F | 0.3 |
| C[Si](C)(C)[C@@H]1[C@H](S)COC[C@@]1(C#N)OC(F)(F)F | 2.2 |
| C[Si](C)(C)[C@@H]1[C@H](S)COC[C@]1(C#N)OC(F)(F)F | 5.9 |

## C8H8BN3O4 (±0.7 kcal/mol)

| isomer | ΔH relative to the lowest isomer listed (kcal/mol) |
| --- | --- |
| O/N=C/c1cc(O)c(B(O)O)c2nc[nH]c12 | 0.0 |
| N#Cc1cc(NN)cc(C(=O)O)c1B(O)O | 2.0 |